**Calculated isomers (isolated molecules, 298.15 K, ±0.2 kcal/mol)**

**C6H12ClN**

isomer: ΔH relative to the lowest isomer listed (kcal/mol)
C[C@@H]1NCCC[C@@H]1Cl: 0.5
C[C@@H]1NCCC[C@H]1Cl: 0.0

**C7H12O2S**

C[C@@H]1CC[C@@H]([S@@](C)=O)C1=O: 0.7
C[C@@H]1CC[C@@H]([S@](C)=O)C1=O: 0.1
C[C@@H]1CC[C@H]([S@](C)=O)C1=O: 0.0
C[C@@H]1CC[C@H]([S@@](C)=O)C1=O: 0.0

**C7H7ClO2**

C#C[C@@]1(C=O)C[C@@H](Cl)CO1: 0.3
C#C[C@@]1(C=O)C[C@H](Cl)CO1: 0.0

**C13H18**

C/C=C\c1cccc(C(C)(C)C)c1: 1.7
C/C=C/c1cccc(C(C)(C)C)c1: 0.0

**C9H13F5N4O3**

CCO/C(=N\OC(F)(F)F)[C@@]1(NNC=O)CCN1C(F)F: 0.6
CCO/C(=N/OC(F)(F)F)[C@@]1(NNC=O)CCN1C(F)F: 0.0

**C7H9F3O2**

CO/C(=C\OC(F)(F)F)C1CC1: 0.7
CO/C(=C/OC(F)(F)F)C1CC1: 0.0